Computed conformers (isolated molecules, atoms numbered as in the SMILES, hydrogens last, machine-learned potential, ±0.4 kJ/mol):

CC(=O)N(C)[C@@]1(C#N)CC[C@@H]2CCN[C@@]21/C=N/O

| conformer | shape | energy above the lowest (kJ/mol) |
| --- | --- | --- |
| 1 | C1-C2-N4-C5 5°; C2-N4-C6-C7 60°; N14-C15-C16-N17 152°; C16-N17-O18-H36 174°; hydrogen bond N14-H···O3 2.14 Å | 0.0 |
| 2 | C1-C2-N4-C5 -4°; C2-N4-C6-C7 63°; N14-C15-C16-N17 146°; C16-N17-O18-H36 176°; hydrogen bond N14-H···O3 2.22 Å | 12.3 |
| 3 | C1-C2-N4-C5 -26°; C2-N4-C6-C7 64°; N14-C15-C16-N17 1°; C16-N17-O18-H36 179°; hydrogen bond N14-H···O3 2.20 Å | 18.0 |
| 4 | C1-C2-N4-C5 -16°; C2-N4-C6-C7 -172°; N14-C15-C16-N17 -23°; C16-N17-O18-H36 -177° | 20.5 |

CC(=O)N(C)[C@@]1(C#N)CC[C@@H]2CCN[C@@]21/C=N\O

| conformer | shape | energy above the lowest (kJ/mol) |
| --- | --- | --- |
| 1 | C1-C2-N4-C5 -2°; C2-N4-C6-C7 -179°; N14-C15-C16-N17 -57°; C16-N17-O18-H36 178°; hydrogen bond N14-H···O18 2.21 Å | 0.0 |
| 2 | C1-C2-N4-C5 -3°; C2-N4-C6-C7 53°; N14-C15-C16-N17 160°; C16-N17-O18-H36 -175° | 5.0 |
| 3 | C1-C2-N4-C5 -15°; C2-N4-C6-C7 83°; N14-C15-C16-N17 57°; C16-N17-O18-H36 -180°; hydrogen bond N14-H···O3 2.19 Å | 11.8 |